## Conformers (calculated, isolated molecules, atoms numbered as in the SMILES, hydrogens last, ±0.4 kJ/mol)

### CC(C)(C)c1cccc(/C=C/CF)c1

conformer: shape | relative energy (kJ/mol)
1: C1-C2-C5-C6 180°; C8-C9-C10-C11 9°; C10-C11-C12-F13 -121° | 0.0
2: C1-C2-C5-C6 3°; C8-C9-C10-C11 -166°; C10-C11-C12-F13 -121° | 0.2
3: C1-C2-C5-C6 -1°; C8-C9-C10-C11 -8°; C10-C11-C12-F13 1° | 0.9

### CO[C@H](C#N)COC(C)=O

1: C1-O2-C3-C4 -67°; O2-C3-C6-O7 175°; C3-C6-O7-C8 78°; C6-O7-C8-C9 179° | 0.0
2: C1-O2-C3-C4 -65°; O2-C3-C6-O7 -177°; C3-C6-O7-C8 -178°; C6-O7-C8-C9 179° | 3.1
3: C1-O2-C3-C4 -69°; O2-C3-C6-O7 -71°; C3-C6-O7-C8 178°; C6-O7-C8-C9 -179° | 3.7
4: C1-O2-C3-C4 64°; O2-C3-C6-O7 -48°; C3-C6-O7-C8 -75°; C6-O7-C8-C9 179° | 5.1
5: C1-O2-C3-C4 -63°; O2-C3-C6-O7 70°; C3-C6-O7-C8 110°; C6-O7-C8-C9 -176° | 6.0